**Calculated vibrations of COC(=O)c1cccc(-c2ccccc2)c1, C14H12O2 (gas phase, harmonic)**

Frequencies (harmonic, cm-1): 38, 50, 75, 99, 116, 160, 170, 211, 248, 280, 332, 355, 396, 412, 439, 482, 527, 572, 622, 628, 681, 706, 710, 756, 772, 786, 832, 858, 860, 929, 948, 954, 990, 1003, 1006, 1009, 1017, 1020, 1047, 1071, 1102, 1114, 1144, 1173, 1186, 1188, 1203, 1224, 1280, 1298, 1321, 1335, 1344, 1360, 1454, 1479, 1489, 1496, 1508, 1515, 1541, 1621, 1634, 1651, 1658, 1778, 3066, 3148, 3178, 3180, 3181, 3184, 3191, 3199, 3200, 3203, 3210, 3225
Zero-point energy: 589 kJ/mol
Entropy at 298.15 K (vibrations below 60 cm^-1 counted as 60): 486.0 J/(mol K)
Rotational constants (GHz): 1.334, 0.254, 0.219